Conformers, computed (gas phase, atoms numbered as in the SMILES, hydrogens last, ±0.004 eV):

O=C(/C=C/[C@@H](O)C(F)F)[N+](=O)[O-]:

conformer	shape	energy above the lowest (eV)
1	O1-C2-C3-C4 1°; C3-C4-C5-O6 2°; C4-C5-O6-H16 -177°; C4-C5-C7-F8 178°; O1-C2-N10-O11 176°	0.000
2	O1-C2-C3-C4 179°; C3-C4-C5-O6 0°; C4-C5-O6-H16 -178°; C4-C5-C7-F8 179°; O1-C2-N10-O11 -94°	0.027
3	O1-C2-C3-C4 -1°; C3-C4-C5-O6 -1°; C4-C5-O6-H16 174°; C4-C5-C7-F8 -179°; O1-C2-N10-O11 0°	0.069
4	O1-C2-C3-C4 -180°; C3-C4-C5-O6 9°; C4-C5-O6-H16 67°; C4-C5-C7-F8 55°; O1-C2-N10-O11 98°	0.071
5	O1-C2-C3-C4 -2°; C3-C4-C5-O6 144°; C4-C5-O6-H16 -180°; C4-C5-C7-F8 -176°; O1-C2-N10-O11 -8°	0.073

O=C(/C=C\[C@@H](O)C(F)F)[N+](=O)[O-]:

conformer	shape	energy above the lowest (eV)
1	O1-C2-C3-C4 13°; C3-C4-C5-O6 157°; C4-C5-O6-H16 173°; C4-C5-C7-F8 -172°; O1-C2-N10-O11 4°	0.000
2	O1-C2-C3-C4 -12°; C3-C4-C5-O6 71°; C4-C5-O6-H16 -78°; C4-C5-C7-F8 62°; O1-C2-N10-O11 16°; hydrogen bond O6-H···O1 2.08 Å	0.013
3	O1-C2-C3-C4 121°; C3-C4-C5-O6 -12°; C4-C5-O6-H16 177°; C4-C5-C7-F8 180°; O1-C2-N10-O11 161°	0.032
4	O1-C2-C3-C4 -2°; C3-C4-C5-O6 152°; C4-C5-O6-H16 -178°; C4-C5-C7-F8 -178°; O1-C2-N10-O11 166°	0.036